Computed conformers (gas phase, atoms numbered as in the SMILES, hydrogens last, machine-learned potential, ±0.4 kJ/mol)

COc1ccc([C@H]2C=CCC[C@@H]2CN)cc1:

conformer: shape | ΔE (kJ/mol)
- 1: C1-O2-C3-C4 180°; C5-C6-C7-C8 -50°; C11-C12-C13-N14 -63°; C12-C13-N14-H32 -171° | 0.00
- 2: C1-O2-C3-C4 -1°; C5-C6-C7-C8 -56°; C11-C12-C13-N14 67°; C12-C13-N14-H32 70° | 2.30
- 3: C1-O2-C3-C4 -1°; C5-C6-C7-C8 125°; C11-C12-C13-N14 62°; C12-C13-N14-H32 -76° | 2.82
- 4: C1-O2-C3-C4 -1°; C5-C6-C7-C8 149°; C11-C12-C13-N14 168°; C12-C13-N14-H32 -70° | 3.50
- 5: C1-O2-C3-C4 0°; C5-C6-C7-C8 122°; C11-C12-C13-N14 161°; C12-C13-N14-H32 58° | 4.86

O=S(=O)(c1ccn[nH]1)[C@H]1CCCOC1:

- 1: O1-S2-C4-C5 -167°; O1-S2-C9-C10 -180°; S2 on C9 equatorial | 0.00
- 2: O1-S2-C4-C5 -32°; O1-S2-C9-C10 -73°; S2 on C9 equatorial | 0.42
- 3: O1-S2-C4-C5 164°; O1-S2-C9-C10 177°; S2 on C9 equatorial | 0.97
- 4: O1-S2-C4-C5 -112°; O1-S2-C9-C10 -165°; hydrogen bond N8-H···O13 1.97 Å | 17.48
- 5: O1-S2-C4-C5 174°; O1-S2-C9-C10 55° | 18.40

COO[C@H]1C[C@H](S)CO1:

- 1: C1-O2-O3-C4 113°; O2-O3-C4-C5 173°; C5-C6-S7-H17 -63° | 0.00
- 2: C1-O2-O3-C4 111°; O2-O3-C4-C5 175°; C5-C6-S7-H17 -59° | 2.18
- 3: C1-O2-O3-C4 -115°; O2-O3-C4-C5 -57°; C5-C6-S7-H17 -65° | 3.45
- 4: C1-O2-O3-C4 111°; O2-O3-C4-C5 175°; C5-C6-S7-H17 177° | 3.47
- 5: C1-O2-O3-C4 -122°; O2-O3-C4-C5 178°; C5-C6-S7-H17 -60° | 7.81

C=C(N)CO/C=C\C(F)(F)F:

- 1: C1-C2-N3-H14 18°; C1-C2-C4-O5 -131°; C2-C4-O5-C6 71°; C4-O5-C6-C7 -156°; C6-C7-C8-F9 54° | 0.00
- 2: C1-C2-N3-H14 18°; C1-C2-C4-O5 -134°; C2-C4-O5-C6 -169°; C4-O5-C6-C7 176°; C6-C7-C8-F9 67° | 5.67
- 3: C1-C2-N3-H14 18°; C1-C2-C4-O5 -134°; C2-C4-O5-C6 -170°; C4-O5-C6-C7 -178°; C6-C7-C8-F9 -117° | 8.20

CC(=O)[C@H]1CCC[C@H]([Si](C)(C)C)[C@H]2Cc3cnccc3[C@H]2C1:

- 1: C1-C2-C4-C5 142°; C7-C8-Si9-C10 41° | 0.00
- 2: C1-C2-C4-C5 64°; C7-C8-Si9-C10 40° | 2.19
- 3: C1-C2-C4-C5 -80°; C7-C8-Si9-C10 159° | 3.13
- 4: C1-C2-C4-C5 88°; C7-C8-Si9-C10 -78° | 6.73

CC(=O)[C@H]1CCC[C@H]([Si](C)(C)C)[C@@H]2Cc3cnccc3[C@H]2C1:

- 1: C1-C2-C4-C5 148°; C7-C8-Si9-C10 46° | 0.00
- 2: C1-C2-C4-C5 88°; C7-C8-Si9-C10 -177° | 2.31
- 3: C1-C2-C4-C5 -69°; C7-C8-Si9-C10 178° | 2.85
- 4: C1-C2-C4-C5 -61°; C7-C8-Si9-C10 -171° | 3.00
- 5: C1-C2-C4-C5 148°; C7-C8-Si9-C10 -96° | 3.43